# Calculated geometry (isolated molecules, Å, at the energy minimum)

## FC(F)CC=C=Cc1ccccc1, C11H10F2

Rotational constants (GHz): 1.797, 0.297, 0.274

23
C11H10F2
C -0.521 -1.297 0.784
C -1.156 3.322 -1.411
C -1.933 2.114 0.521
H 2.662 -1.701 -0.516
H -2.525 2.076 1.426
C 0.196 -2.373 0.592
H 0.176 2.240 -2.704
H -0.200 -3.174 -0.023
H -2.496 4.130 0.057
C -0.414 2.207 -1.799
F 2.383 -3.653 -0.747
C -1.916 3.271 -0.250
C 1.572 -2.563 1.171
C -1.191 0.994 0.143
H -1.892 -0.181 1.846
H 1.816 -1.747 1.848
H 0.139 0.186 -1.336
H 1.635 -3.502 1.721
H -1.141 4.219 -2.013
C 2.619 -2.606 0.089
C -1.227 -0.209 0.989
F 3.845 -2.806 0.639
C -0.432 1.053 -1.029

## C#CCC[C@H](O)S, C5H8OS

Rotational constants (GHz): 4.062, 1.092, 1.048

15
C5H8OS
H -0.177 1.658 0.167
H 1.660 0.715 1.579
C 0.411 0.808 -0.172
O 0.341 -1.144 -1.487
H 1.231 1.182 -0.787
S -1.258 0.823 -2.395
H -0.119 1.277 -2.933
H -1.710 -1.149 3.304
H -0.179 -1.669 -2.100
C -0.054 -0.426 1.935
C -0.464 -0.080 -1.032
H -1.308 -0.451 -0.443
C -0.941 -0.808 2.656
C 0.989 0.054 1.030
H 1.578 -0.792 0.678